Calculated positions (Å), molecules relaxed and distorted. Atoms in the order of the SMILES, hydrogens last

COc1ccc([C@H](N)CC(F)(F)F)cc1

8.86 eV higher:
27
positions
C -4.35 -0.78 1.96
O -2.87 -1.37 2.31
C -1.84 -0.76 1.52
C -1.92 0.27 0.60
C -0.81 0.70 -0.04
C 0.46 0.15 0.25
C 1.69 0.55 -0.30
N 1.53 2.05 -0.83
C 1.72 -0.10 -1.76
C 2.96 0.01 -2.44
F 4.01 -0.53 -1.86
F 3.41 1.29 -2.84
F 2.92 -0.55 -3.82
C 0.47 -0.98 1.12
C -0.72 -1.37 1.92
H -4.14 0.27 2.19
H -4.75 -1.23 2.44
H -4.44 -0.96 0.83
H -2.95 0.68 0.43
H -0.92 1.54 -0.68
H 2.48 0.24 0.09
H 2.65 2.47 -0.91
H 1.71 2.50 0.36
H 1.49 -1.13 -1.74
H 1.03 0.52 -2.42
H 1.51 -1.37 1.43
H -0.51 -2.20 2.50

Relaxed:
27
positions
C -4.19 -0.78 1.92
O -2.92 -1.32 2.21
C -1.86 -0.79 1.55
C -1.94 0.26 0.63
C -0.79 0.71 0.00
C 0.45 0.14 0.26
C 1.69 0.60 -0.47
N 1.67 2.06 -0.62
C 1.72 -0.06 -1.85
C 3.05 0.05 -2.56
F 4.04 -0.50 -1.85
F 3.41 1.32 -2.82
F 3.02 -0.59 -3.74
C 0.52 -0.90 1.19
C -0.62 -1.37 1.83
H -4.24 0.28 2.19
H -4.90 -1.34 2.52
H -4.43 -0.90 0.86
H -2.89 0.72 0.41
H -0.86 1.53 -0.70
H 2.56 0.24 0.09
H 2.52 2.39 -1.06
H 1.61 2.49 0.30
H 1.51 -1.12 -1.76
H 0.96 0.39 -2.49
H 1.48 -1.35 1.42
H -0.57 -2.17 2.55

N#CC[C@H]1COC(=O)[C@H]1C1CCC1

0.41 eV higher:
26
positions
N 4.06 -2.06 -0.49
C 2.95 -1.72 -0.51
C 1.56 -1.27 -0.51
C 1.47 0.22 -0.14
C 2.17 1.13 -1.20
O 1.19 1.32 -2.20
C -0.08 1.16 -1.71
O -1.05 1.28 -2.35
C 0.04 0.77 -0.23
C -1.08 -0.09 0.23
C -1.10 -0.50 1.71
C -2.67 -0.42 1.69
C -2.48 0.46 0.40
H 1.18 -1.48 -1.56
H 0.97 -1.88 0.14
H 1.90 0.34 0.80
H 2.46 2.09 -0.78
H 3.08 0.65 -1.69
H -0.01 1.69 0.32
H -1.16 -1.02 -0.40
H -0.66 -1.51 2.01
H -0.67 0.23 2.34
H -3.14 -1.34 1.40
H -3.15 0.05 2.53
H -2.41 1.53 0.67
H -3.22 0.40 -0.39

Relaxed:
26
positions
N 4.05 -2.06 -0.49
C 2.94 -1.73 -0.52
C 1.56 -1.26 -0.55
C 1.47 0.22 -0.16
C 2.16 1.11 -1.20
O 1.17 1.32 -2.23
C -0.07 1.14 -1.71
O -1.06 1.27 -2.37
C 0.04 0.75 -0.25
C -1.08 -0.14 0.23
C -1.12 -0.54 1.72
C -2.66 -0.39 1.67
C -2.49 0.49 0.41
H 1.16 -1.42 -1.55
H 0.97 -1.87 0.14
H 1.91 0.36 0.82
H 2.44 2.07 -0.78
H 3.03 0.65 -1.67
H 0.00 1.69 0.32
H -1.16 -1.02 -0.41
H -0.70 -1.50 2.01
H -0.67 0.24 2.34
H -3.14 -1.34 1.43
H -3.15 0.04 2.53
H -2.41 1.54 0.67
H -3.19 0.38 -0.41

CC(=O)C/N=C\C=C/c1ccc(F)cc1

5.07 eV higher:
27
positions
C -0.14 -0.63 -4.71
C -1.22 -0.99 -3.94
O -2.38 -0.95 -4.45
C -1.10 -1.32 -2.31
N 0.14 -0.69 -1.92
C 0.21 -0.79 -0.57
C -0.72 -1.18 0.34
C -0.70 -0.76 1.55
C -0.01 0.35 2.26
C 0.57 0.16 3.52
C 1.14 1.10 4.21
C 1.55 2.38 3.42
F 2.23 3.38 4.25
C 1.06 2.52 2.20
C 0.40 1.48 1.66
H -0.44 -0.55 -5.78
H 0.55 -1.37 -4.81
H 0.35 0.21 -4.40
H -0.94 -2.51 -2.56
H -2.03 -1.04 -2.01
H 1.03 -0.26 -0.25
H -1.35 -2.02 0.19
H -1.29 -1.46 2.26
H 0.23 -0.91 4.11
H 1.65 0.85 5.28
H 1.33 3.40 1.72
H -0.09 1.73 0.68

Relaxed:
27
positions
C -0.13 -0.61 -4.77
C -1.32 -0.98 -3.93
O -2.45 -1.00 -4.36
C -1.08 -1.38 -2.48
N 0.11 -0.74 -1.93
C 0.22 -0.65 -0.66
C -0.68 -1.20 0.35
C -0.68 -0.84 1.65
C 0.08 0.25 2.27
C 0.54 0.10 3.58
C 1.26 1.10 4.22
C 1.49 2.28 3.53
F 2.17 3.26 4.14
C 1.02 2.49 2.25
C 0.31 1.47 1.62
H -0.44 -0.49 -5.80
H 0.64 -1.38 -4.68
H 0.31 0.31 -4.38
H -0.92 -2.47 -2.50
H -1.99 -1.18 -1.92
H 1.11 -0.14 -0.30
H -1.33 -2.01 0.05
H -1.30 -1.42 2.33
H 0.35 -0.83 4.10
H 1.64 0.98 5.22
H 1.19 3.44 1.76
H -0.10 1.64 0.63

N#C/C=N\OC(=O)COC(F)(F)F

Relaxed:
16
positions
N 3.09 -2.22 -1.91
C 1.95 -2.25 -2.13
C 0.55 -2.30 -2.42
N -0.36 -1.71 -1.74
O 0.21 -1.00 -0.69
C -0.73 -0.32 0.06
O -1.89 -0.29 -0.14
C 0.04 0.34 1.20
O -0.82 1.11 2.00
C -0.88 2.42 1.68
F 0.29 3.04 1.92
F -1.15 2.62 0.39
F -1.81 2.99 2.41
H 0.20 -2.89 -3.26
H 0.45 -0.44 1.83
H 0.86 0.92 0.79

1.10 eV higher:
16
positions
N 3.11 -2.20 -1.94
C 1.92 -2.20 -2.14
C 0.60 -2.28 -2.40
N -0.36 -1.73 -1.81
O 0.19 -1.00 -0.66
C -0.67 -0.21 0.07
O -1.84 -0.31 -0.14
C 0.03 0.35 1.26
O -0.80 1.10 2.02
C -0.90 2.44 1.71
F 0.27 3.08 1.90
F -1.23 2.69 0.41
F -1.84 3.03 2.45
H 0.22 -2.83 -3.26
H 0.39 -0.38 1.83
H 0.87 0.94 0.75

CP(C)CC(=O)CB(O)O

0.52 eV higher:
22
positions
C -0.47 -2.80 1.57
P 0.17 -1.57 0.37
C 1.71 -1.06 1.23
C -0.92 -0.15 0.87
C -0.52 1.09 0.11
O 0.19 1.93 0.65
C -0.97 1.22 -1.32
B 0.04 1.98 -2.27
O -0.09 1.79 -3.61
O 1.00 2.82 -1.79
H 0.17 -3.69 1.54
H -0.48 -2.41 2.59
H -1.48 -3.10 1.29
H 2.44 -1.87 1.15
H 2.12 -0.18 0.75
H 1.53 -0.84 2.28
H -1.94 -0.43 0.60
H -0.82 0.07 2.15
H -1.27 0.26 -1.72
H -1.89 1.83 -1.28
H 0.55 2.31 -4.10
H 0.96 2.83 -0.83

Relaxed:
22
positions
C -0.47 -2.80 1.57
P 0.17 -1.57 0.37
C 1.71 -1.06 1.23
C -0.92 -0.15 0.87
C -0.52 1.09 0.11
O 0.19 1.93 0.65
C -0.97 1.22 -1.32
B 0.04 1.98 -2.27
O -0.09 1.79 -3.61
O 1.00 2.82 -1.79
H 0.17 -3.69 1.54
H -0.48 -2.41 2.59
H -1.48 -3.10 1.29
H 2.44 -1.87 1.15
H 2.12 -0.18 0.75
H 1.53 -0.84 2.28
H -1.94 -0.43 0.60
H -0.84 0.03 1.94
H -1.27 0.26 -1.72
H -1.89 1.83 -1.28
H 0.55 2.31 -4.10
H 0.96 2.83 -0.83

CC(=O)O[C@H](CCF)[S@](C)=O

Relaxed:
22
positions
C 0.02 0.58 3.30
C -0.03 -0.21 2.04
O -0.09 -1.41 1.95
O 0.00 0.61 0.95
C -0.05 -0.07 -0.30
C 0.36 0.91 -1.38
C 1.79 1.37 -1.20
F 2.65 0.27 -1.26
S -1.79 -0.63 -0.59
C -1.32 -2.10 -1.51
O -2.40 0.32 -1.55
H 0.88 1.25 3.29
H 0.07 -0.09 4.15
H -0.88 1.20 3.37
H 0.59 -0.95 -0.26
H 0.25 0.43 -2.35
H -0.31 1.76 -1.37
H 1.94 1.85 -0.24
H 2.08 2.05 -2.00
H -0.84 -2.80 -0.83
H -2.25 -2.52 -1.90
H -0.67 -1.82 -2.34

8.65 eV higher:
22
positions
C 0.00 0.51 3.14
C -0.09 -0.12 1.99
O 0.16 -1.36 2.04
O -0.01 0.82 1.04
C 0.12 -0.08 -0.34
C 0.24 0.94 -1.39
C 1.84 1.47 -1.26
F 2.75 0.29 -1.19
S -1.60 -0.64 -0.60
C -1.44 -2.08 -1.46
O -2.61 0.26 -1.56
H 0.74 1.32 3.29
H 0.11 0.09 4.26
H -0.91 1.34 3.46
H 0.54 -1.09 -0.16
H 0.24 0.43 -2.32
H -0.42 1.67 -1.32
H 1.99 1.94 -0.24
H 2.10 2.00 -1.84
H -0.82 -2.87 -0.84
H -2.42 -2.59 -2.01
H -0.64 -1.75 -2.54